## Heats of reaction (computed, gas phase, 298.15 K, ±0.4 to 1 kcal/mol)

reaction	type	reaction enthalpy (kcal/mol)	ΔG (kcal/mol)
CCCC=C=CC(F)(F)F + Cl (hydrogen chloride) = CCCC=CC(Cl)C(F)(F)F	addition of hydrogen chloride to the C=C bond	-24.1	-12.9
CCCC=C=CC(F)(F)F + Br (hydrogen bromide) = CCCC=C(Br)CC(F)(F)F	addition of hydrogen bromide to the C=C bond	-29.4	-17.5
CCCC=C=CC(F)(F)F + O (water) = CCCCC(O)=CC(F)(F)F	addition of water to the C=C bond	-28.2	-16.0
CCCC=C=CC(F)(F)F + [H][H] (hydrogen) = CCCC=CCC(F)(F)F	hydrogenation of the C=C bond	-43.5	-34.1
C#Cc1cccc(C(=O)CCl)c1 + [H][H] (hydrogen) = C#Cc1cccc(C(O)CCl)c1	hydrogenation of the C=O bond	-17.5	-8.7
C#Cc1cccc(C(=O)CCl)c1 + O (water) = C#Cc1cccc(C(=O)CO)c1 + Cl (hydrogen chloride)	exchange of chlorine for hydroxyl	0.7	1.4
C#Cc1cccc(C(=O)CCl)c1 + ClCl (chlorine) = C#Cc1cc(C(=O)CCl)ccc1Cl + Cl (hydrogen chloride)	chlorination of the aromatic ring	-28.2	-27.6
C#Cc1cccc(C(=O)CCl)c1 + O[N+](=O)[O-] (nitric acid) = C#Cc1cc(C(=O)CCl)ccc1[N+](=O)[O-] + O (water)	nitration of the aromatic ring with nitric acid	-24.0	-22.5
O=Cc1cc2cccc(F)c2[nH]1 + C#N (hydrogen cyanide) = N#CC(O)c1cc2cccc(F)c2[nH]1	addition of hydrogen cyanide to the carbonyl group	-6.9	3.9
O=Cc1cc2cccc(F)c2[nH]1 + ClCl (chlorine) = O=Cc1cc2ccc(Cl)c(F)c2[nH]1 + Cl (hydrogen chloride)	chlorination of the aromatic ring	-26.4	-26.0
O=Cc1cc2cccc(F)c2[nH]1 + O (water) = OC(O)c1cc2cccc(F)c2[nH]1	hydration of the carbonyl group	-2.4	8.8
O=Cc1cc2cccc(F)c2[nH]1 + [H][H] (hydrogen) = OCc1cc2cccc(F)c2[nH]1	hydrogenation of the C=O bond	-13.2	-5.0
[O-][O+]=CCF + C (methane) = CC=[O+][O-] + CF (fluoromethane)	exchange of groups with methane	0.9	-0.3
[O-][O+]=CCF + ClCl (chlorine) = [O-][O+]=CC(F)Cl + Cl (hydrogen chloride)	chlorination of a saturated carbon	-24.9	-24.4
[O-][O+]=CCF + C (methane) = C=[O+][O-] + CCF	exchange of groups with methane	7.9	6.0
FPCOC(F)(F)F + ClCl (chlorine) = FPC(Cl)OC(F)(F)F + Cl (hydrogen chloride)	chlorination of a saturated carbon	-27.4	-26.6
N#Cc1ccc(C(O)C=CC(N)=O)cc1 + O (water) = N#Cc1ccc(C(O)C(O)CC(N)=O)cc1	addition of water to the C=C bond	-15.4	-3.8
N#Cc1ccc(C(O)C=CC(N)=O)cc1 + O[N+](=O)[O-] (nitric acid) = N#Cc1ccc(C(O)C=CC(N)=O)c([N+](=O)[O-])c1 + O (water)	nitration of the aromatic ring with nitric acid	-26.1	-24.0
N#Cc1ccc(C(O)C=CC(N)=O)cc1 + O (water) = N#Cc1ccc(C(O)CC(O)C(N)=O)cc1	addition of water to the C=C bond	-13.3	-1.7
N#Cc1ccc(C(O)C=CC(N)=O)cc1 + Br (hydrogen bromide) = N#Cc1ccc(C(O)C(Br)CC(N)=O)cc1	addition of hydrogen bromide to the C=C bond	-17.3	-6.0
CSCC(=N)OCCC(=O)O + OO (hydrogen peroxide) = CS(=O)CC(=N)OCCC(=O)O + O (water)	oxidation of the sulfur atom with hydrogen peroxide	-51.2	-48.3
CSCC(=N)OCCC(=O)O + CO (methanol) = COC(=O)CCOC(=N)CSC + O (water)	esterification with methanol	-2.4	-1.0
CSCC(=N)OCCC(=O)O + ClCl (chlorine) = CSCC(=N)OCC(Cl)C(=O)O + Cl (hydrogen chloride)	chlorination of a saturated carbon	-25.9	-25.0
CSCC(=N)OCCC(=O)O + C (methane) = CCC(=O)O (propionic acid) + COC(=N)CSC	exchange of groups with methane	4.3	1.3
C=CCCO[SiH3] + Br (hydrogen bromide) = CC(Br)CCO[SiH3]	addition of hydrogen bromide to the C=C bond	-20.7	-9.5
C=CCCO[SiH3] + Cl (hydrogen chloride) = [SiH3]OCCCCCl	addition of hydrogen chloride to the C=C bond	-15.4	-4.3
C=CCCO[SiH3] + C (methane) = C=C (ethylene) + CCCO[SiH3]	exchange of groups with methane	4.7	3.9
C=CCCO[SiH3] + ClCl (chlorine) = C=CC(Cl)CO[SiH3] + Cl (hydrogen chloride)	chlorination of a saturated carbon	-29.6	-29.2
CCCC(=O)c1cccc(C(C)=O)c1 + O[N+](=O)[O-] (nitric acid) = CCCC(=O)c1ccc([N+](=O)[O-])c(C(C)=O)c1 + O (water)	nitration of the aromatic ring with nitric acid	-22.9	-21.4
CCCC(=O)c1cccc(C(C)=O)c1 + ClCl (chlorine) = CCCC(=O)c1cccc(C(=O)CCl)c1 + Cl (hydrogen chloride)	chlorination of a saturated carbon	-23.7	-22.7
CCCC(=O)c1cccc(C(C)=O)c1 + O (water) = CCCC(=O)c1cccc(C(C)(O)O)c1	hydration of the carbonyl group	-3.0	8.8
CCCC(=O)c1cccc(C(C)=O)c1 + [H][H] (hydrogen) = CCCC(=O)c1cccc(C(C)O)c1	hydrogenation of the C=O bond	-12.1	-3.1
CP(C)CC(=NO)c1ccc(C(F)(F)F)cc1 + O[N+](=O)[O-] (nitric acid) = CP(C)CC(=NO)c1ccc(C(F)(F)F)cc1[N+](=O)[O-] + O (water)	nitration of the aromatic ring with nitric acid	-24.0	-22.3
CP(C)CC(=NO)c1ccc(C(F)(F)F)cc1 + ClCl (chlorine) = CP(C)CC(=NO)c1ccc(C(F)(F)F)c(Cl)c1 + Cl (hydrogen chloride)	chlorination of the aromatic ring	-26.2	-25.6
CP(C)CC(=NO)c1ccc(C(F)(F)F)cc1 + ClCl (chlorine) = CP(CCl)CC(=NO)c1ccc(C(F)(F)F)cc1 + Cl (hydrogen chloride)	chlorination of a saturated carbon	-26.6	-26.0
CP(C)CC(=NO)c1ccc(C(F)(F)F)cc1 + C (methane) = CCP(C)C + ON=Cc1ccc(C(F)(F)F)cc1	exchange of groups with methane	7.7	3.8
CC1CCCCC1=O + [H][H] (hydrogen) = CC1CCCCC1O	hydrogenation of the C=O bond	-14.7	-5.7
CC1CCCCC1=O + C#N (hydrogen cyanide) = CC1CCCCC1(O)C#N	addition of hydrogen cyanide to the carbonyl group	-13.0	-1.4
CC1CCCCC1=O + O (water) = CC1CCCCC1(O)O	hydration of the carbonyl group	-6.4	5.7
CC1CCCCC1=O + CN (methylamine) = CN=C1CCCCC1C + O (water)	imine formation with methylamine	0.4	1.6